Calculated geometry and vibrations (gas phase, Å, at the energy minimum)

C#CCC1COOC1, C6H8O2:

Vibrational wavenumbers, cm⁻¹: 66, 91, 137, 295, 340, 355, 387, 491, 651, 656, 685, 702, 826, 858, 912, 955, 963, 991, 1035, 1065, 1106, 1143, 1237, 1244, 1257, 1289, 1336, 1352, 1378, 1402, 1482, 1503, 1509, 2177, 3032, 3040, 3056, 3080, 3096, 3128, 3129, 3462
Zero-point energy: 3.527 eV
Entropy at 298.15 K (vibrations below 60 cm^-1 counted as 60): 364.9 J/(mol K)
Rotational constants (GHz): 5.432, 1.215, 1.077

16
C6H8O2
H 1.92 -1.18 0.49
H 1.22 -2.29 -0.73
C -1.52 0.64 1.30
H -3.49 1.75 1.47
H 0.57 0.55 1.50
C 1.34 -1.25 -0.43
C 0.01 -0.48 -0.30
C -0.25 -0.08 1.16
C 0.29 0.72 -1.20
H -0.26 -0.97 1.79
H -0.05 1.66 -0.78
H -0.14 0.58 -2.20
H -0.83 -1.06 -0.67
C -2.56 1.23 1.38
O 2.04 -0.61 -1.49
O 1.70 0.79 -1.29

CC(=O)N/C=C/C=C/C(C)(C)C, C10H17NO:

Vibrational wavenumbers, cm⁻¹: 31, 37, 53, 59, 92, 160, 168, 193, 224, 238, 280, 302, 306, 338, 357, 362, 401, 450, 476, 505, 512, 580, 620, 646, 780, 824, 875, 945, 947, 956, 960, 962, 965, 1007, 1012, 1050, 1051, 1058, 1169, 1190, 1233, 1243, 1250, 1285, 1310, 1315, 1334, 1350, 1396, 1401, 1406, 1426, 1478, 1486, 1491, 1494, 1496, 1510, 1510, 1524, 1535, 1683, 1718, 1763, 3023, 3025, 3031, 3056, 3099, 3102, 3107, 3107, 3110, 3110, 3112, 3135, 3139, 3158, 3164, 3219, 3647
Zero-point energy: 6.889 eV
Entropy at 298.15 K (vibrations below 60 cm^-1 counted as 60): 504.1 J/(mol K)
Rotational constants (GHz): 2.984, 0.253, 0.246

29
C10H17NO
H -6.43 1.50 -0.46
C -2.15 0.24 -0.29
H 4.58 -1.19 -0.46
H -3.05 2.01 -0.88
H 2.76 0.04 2.55
H 3.68 1.06 1.44
H 3.94 0.37 -1.00
H -0.65 1.69 -0.53
C 2.70 -0.63 0.48
C 3.66 -0.65 -0.71
O -4.81 -0.55 -0.37
C -4.52 0.59 -0.66
H -0.03 -1.23 0.35
H -5.85 1.37 -2.12
C -5.55 1.60 -1.10
C -0.88 0.66 -0.27
H 1.72 1.23 -0.15
H -5.19 2.63 -1.06
C 3.41 0.03 1.67
H 4.32 -0.52 1.93
H 1.85 -2.58 0.02
H -2.44 -0.77 -0.04
H 3.20 -1.13 -1.57
C 0.22 -0.21 0.09
H 1.66 -2.10 1.71
N -3.23 1.05 -0.64
C 2.33 -2.07 0.85
H 3.24 -2.63 1.10
C 1.50 0.19 0.12

CC(=O)N/C=C\C=C\C(C)(C)C, C10H17NO:

Vibrational wavenumbers, cm⁻¹: 26, 34, 42, 60, 98, 151, 170, 175, 216, 236, 283, 308, 322, 339, 345, 405, 406, 445, 485, 526, 556, 607, 625, 664, 778, 783, 856, 945, 947, 960, 960, 964, 980, 995, 1001, 1042, 1050, 1057, 1077, 1173, 1234, 1243, 1254, 1284, 1308, 1323, 1347, 1397, 1399, 1404, 1421, 1428, 1477, 1486, 1491, 1494, 1496, 1510, 1510, 1520, 1528, 1674, 1716, 1766, 3024, 3026, 3030, 3055, 3101, 3103, 3104, 3108, 3110, 3112, 3115, 3133, 3151, 3160, 3186, 3236, 3661
Zero-point energy: 6.895 eV
Entropy at 298.15 K (vibrations below 60 cm^-1 counted as 60): 503.0 J/(mol K)
Rotational constants (GHz): 2.225, 0.302, 0.282

29
C10H17NO
C -3.27 -1.01 -1.04
H -2.27 -0.05 -3.41
C -2.16 0.03 -1.24
H -0.72 -1.45 -2.00
H -3.32 1.16 -2.67
H -3.18 -1.49 -0.06
C 3.60 1.05 3.24
N 2.57 -0.15 1.39
H -4.25 -0.54 -1.11
C -2.34 0.69 -2.61
H 4.16 1.92 2.89
H 3.40 -1.64 0.23
C -0.83 -0.68 -1.23
H -3.24 1.57 -0.20
C 0.19 -0.47 -0.39
H -2.16 0.65 0.84
H -1.58 1.45 -2.78
C 2.50 -1.06 0.34
H 1.79 0.45 1.58
C 3.69 -0.02 2.18
H -3.21 -1.79 -1.80
C -2.26 1.09 -0.15
C 1.44 -1.22 -0.47
O 4.68 -0.71 2.02
H 0.09 0.28 0.37
H 4.08 0.68 4.14
H -1.50 1.86 -0.27
H 1.52 -1.97 -1.24
H 2.58 1.35 3.46

F/C=C/OCC(F)(F)F, C4H4F4O:

Vibrational wavenumbers, cm⁻¹: 50, 92, 116, 193, 210, 339, 354, 378, 417, 546, 563, 603, 721, 774, 882, 924, 1008, 1044, 1170, 1206, 1210, 1252, 1313, 1327, 1328, 1345, 1468, 1509, 1728, 3033, 3088, 3236, 3247
Zero-point energy: 2.274 eV
Entropy at 298.15 K (vibrations below 60 cm^-1 counted as 60): 388.9 J/(mol K)
Rotational constants (GHz): 4.272, 0.661, 0.638

13
C4H4F4O
C 0.30 -0.58 0.03
H -0.52 2.59 0.03
F 2.09 -0.92 1.52
C -1.89 1.04 -0.35
C -0.69 1.53 -0.06
H -0.01 -0.86 -0.98
O 0.44 0.81 0.15
H -2.17 0.01 -0.47
F -2.91 1.89 -0.53
F 2.57 -0.79 -0.58
C 1.65 -1.20 0.29
F 1.55 -2.53 0.19
H -0.41 -0.98 0.76